Interaction energies of C=CCC#N and CS (methanethiol), C···S (computed, isolated molecules, molecules kept rigid in the shapes that they have in contact, zero with the same shapes far apart, from a machine-learned potential, ±0.004 eV):

distance (Å)	energy (eV)
3.19	-0.095
3.39	-0.164
3.59	-0.180
3.79	-0.171
3.99	-0.152
4.29	-0.119
4.59	-0.091
5.09	-0.057
5.59	-0.037
6.59	-0.016
7.59	-0.009
9.59	-0.003